Proton affinities, calculated (gas phase, 298.15 K, ±2 kJ/mol)

**CC(=O)Nc1c[nH]c(C2CC2)n1**

ion formed	atom	proton affinity (kJ/mol)
CC(=O)Nc1c[nH]c(C2CC2)[nH+]1	N	980
CC(=[OH+])Nc1c[nH]c(C2CC2)n1	O	909

**CC(=O)Nc1c[nH]c(CN)n1**

ion formed	atom	proton affinity (kJ/mol)
CC(=O)Nc1c[nH]c(CN)[nH+]1	N	985
CC(=[OH+])Nc1c[nH]c(CN)n1	O	961
CC(=O)Nc1c[nH]c(C[NH3+])n1	N	920

**CC(=O)Nc1c[nH]c(Cc2ccccc2)n1**

ion formed	atom	proton affinity (kJ/mol)
CC(=O)Nc1c[nH]c(Cc2ccccc2)[nH+]1	N	988
CC(=[OH+])Nc1c[nH]c(Cc2ccccc2)n1	O	962

**CC(=O)Nc1c[nH]c(Cl)n1**

ion formed	atom	proton affinity (kJ/mol)
CC(=O)Nc1c[nH]c(Cl)[nH+]1	N	933
CC(=[OH+])Nc1c[nH]c(Cl)n1	O	924

**CC(=O)Nc1c[nH]c(S(C)(=O)=O)n1**

ion formed	atom	proton affinity (kJ/mol)
CC(=O)Nc1c[nH]c(S(C)(=O)=O)[nH+]1	N	918
CC(=[OH+])Nc1c[nH]c(S(C)(=O)=O)n1	O	908
CC(=O)Nc1c[nH]c(S(C)(=O)=[OH+])n1	O	814

**CC(=O)Nc1c[nH]c(S)n1**

ion formed	atom	proton affinity (kJ/mol)
CC(=O)Nc1c[nH]c(S)[nH+]1	N	954
CC(=[OH+])Nc1c[nH]c(S)n1	O	936
CC(=O)Nc1c[nH]c([SH2+])n1	S	765

**CC(=O)Nc1nc(C(=O)O)c[nH]1**

ion formed	atom	proton affinity (kJ/mol)
CC(=O)Nc1[nH]cc(C(=O)O)[nH+]1	N	935
CC(=[OH+])Nc1nc(C(=O)O)c[nH]1	O	880

**CC(=O)Nc1nc(C=O)c[nH]1**

ion formed	atom	proton affinity (kJ/mol)
CC(=O)Nc1[nH]cc(C=O)[nH+]1	N	931
CC(=[OH+])Nc1nc(C=O)c[nH]1	O	874